**Reaction enthalpies from bond strengths (computed, gas phase, 298.15 K, bond dissociation enthalpies in kcal/mol, from a machine-learned potential, ±0.5 kcal/mol)**

CC(=O)OC(C)CCl + BrBr (bromine) → CC(Br)CCl + CC(=O)OBr
Broken: C-O in CC(=O)OC(C)CCl 87.8, Br-Br in BrBr (bromine) 46.0
Formed: C-Br in CC(Br)CCl 69.4, O-Br in CC(=O)OBr 42.5
ΔH = 133.8 - 111.9 = 21.9 kcal/mol

CC(=O)OC(C)CS(C)=O + BrBr (bromine) → CC(=O)OBr + CC(Br)CS(C)=O
Broken: O-C in CC(=O)OC(C)CS(C)=O 87.6, Br-Br in BrBr (bromine) 46.0
Formed: O-Br in CC(=O)OBr 42.5, C-Br in CC(Br)CS(C)=O 68.5
ΔH = 133.6 - 111.0 = 22.6 kcal/mol